Bond strengths, calculated (gas phase, 298.15 K, ±0.03 eV):

**C=COC(C=CN(C)C)C1CC1**

bond,radicals formed,bond dissociation enthalpy (eV)
C-O,C=C[O] + CN(C)C=C[CH]C1CC1,2.152
C-N,C=COC(C=C[N]C)C1CC1 + [CH3],2.954
C-C,C=CO[CH]C=CN(C)C + [CH]1CC1,3.585
C-H,C=CO[C](C=CN(C)C)C1CC1 + [H],3.605
C-H,[CH2]N(C)C=CC(OC=C)C1CC1 + [H],3.964
C-N,[CH]=CC(OC=C)C1CC1 + C[N]C,4.182
C-C,C=CO[CH]C1CC1 + [CH]=CN(C)C,4.239
C-O,[CH]=C + CN(C)C=CC([O])C1CC1,4.262
C-H,C=COC(C=[C]N(C)C)C1CC1 + [H],4.616
C-H,C=COC(C=CN(C)C)[C]1CC1 + [H],4.655
C-H,C=[C]OC(C=CN(C)C)C1CC1 + [H],4.681
C-H,C=COC(C=CN(C)C)C1[CH]C1 + [H],4.730
C-H,C=COC([C]=CN(C)C)C1CC1 + [H],4.831
C-H,[CH]=COC(C=CN(C)C)C1CC1 + [H],4.863

**C=COC(C=CN(C)C)c1ccc(F)cc1**

bond,radicals formed,bond dissociation enthalpy (eV)
C-O,C=C[O] + CN(C)C=C[CH]c1ccc(F)cc1,2.013
C-N,C=COC(C=C[N]C)c1ccc(F)cc1 + [CH3],2.936
C-H,C=CO[C](C=CN(C)C)c1ccc(F)cc1 + [H],3.295
C-C,C=CO[CH]C=CN(C)C + Fc1cc[c]cc1,3.792
C-C,C=CO[CH]c1ccc(F)cc1 + [CH]=CN(C)C,3.869
C-H,[CH2]N(C)C=CC(OC=C)c1ccc(F)cc1 + [H],3.956
C-N,[CH]=CC(OC=C)c1ccc(F)cc1 + C[N]C,4.211
C-O,[CH]=C + CN(C)C=CC([O])c1ccc(F)cc1,4.271
C-H,C=COC(C=[C]N(C)C)c1ccc(F)cc1 + [H],4.627
C-H,C=[C]OC(C=CN(C)C)c1ccc(F)cc1 + [H],4.746
C-H,C=COC([C]=CN(C)C)c1ccc(F)cc1 + [H],4.813
C-H,C=COC(C=CN(C)C)c1[c]cc(F)cc1 + [H],4.902
C-H,[CH]=COC(C=CN(C)C)c1ccc(F)cc1 + [H],4.929
C-H,C=COC(C=CN(C)C)c1c[c]c(F)cc1 + [H],4.990
C-F,C=COC(C=CN(C)C)c1cc[c]cc1 + [F],5.489